Effects of one substituent, calculated (isolated molecules, 298.15 K, from a machine-learned potential, ±0.02 eV)

Bond dissociation enthalpy

| substituent | molecule | product | bond dissociation enthalpy (eV) |
| --- | --- | --- | --- |
| vinyl | C=Cc1cccc(CCOC)c1 | C=Cc1cccc([CH]COC)c1 + [H] | 3.868 |
| H | COCCc1ccccc1 | COC[CH]c1ccccc1 + [H] | 3.871 |
| isopropyl | COCCc1cccc(C(C)C)c1 | COC[CH]c1cccc(C(C)C)c1 + [H] | 3.892 |
| amino | COCCc1cccc(N)c1 | COC[CH]c1cccc(N)c1 + [H] | 3.894 |
| formyl | COCCc1cccc(C=O)c1 | COC[CH]c1cccc(C=O)c1 + [H] | 3.896 |

| substituent | molecule | product | bond dissociation enthalpy (eV) |
| --- | --- | --- | --- |
| methyl | CCC#CCC(F)(F)F | [C]#CCC + [CH2]C(F)(F)F | 5.442 |
| ethyl | CCCC#CCC(F)(F)F | [C]#CCCC + [CH2]C(F)(F)F | 5.448 |
| acetyl | CC(=O)CC#CCC(F)(F)F | [C]#CCC(C)=O + [CH2]C(F)(F)F | 5.472 |
| hydroxy | OCC#CCC(F)(F)F | [C]#CCO + [CH2]C(F)(F)F | 5.448 |
| acetoxy | CC(=O)OCC#CCC(F)(F)F | [C]#CCOC(C)=O + [CH2]C(F)(F)F | 5.468 |

Loss of hydrogen from the alcohol

| substituent | molecule | product | reaction enthalpy (eV) |
| --- | --- | --- | --- |
| cyano | CC(C)CC(O)CC#N | CC(C)CC(=O)CC#N + [H][H] | 0.715 |
| ethyl | CCCC(O)CC(C)C | CCCC(=O)CC(C)C + [H][H] | 0.533 |
| H | CC(C)CC(C)O | CC(=O)CC(C)C + [H][H] | 0.558 |
| fluoro | CC(C)CC(O)CF | CC(C)CC(=O)CF + [H][H] | 0.734 |
| methylsulfonyl | CC(C)CC(O)CS(C)(=O)=O | CC(C)CC(=O)CS(C)(=O)=O + [H][H] | 0.697 |